Calculated effects of one substituent (gas phase, 298.15 K, machine-learned potential, ±0.02 eV)

**Bond dissociation enthalpy**

| substituent | molecule | product | bond dissociation enthalpy (eV) |
| --- | --- | --- | --- |
| bromo | CS(=O)(=O)CCCCBr | CS(=O)(=O)CC[CH]CBr + [H] | 4.232 |
| acetamido | CC(=O)NCCCCS(C)(=O)=O | CC(=O)NC[CH]CCS(C)(=O)=O + [H] | 4.242 |
| aminomethyl | CS(=O)(=O)CCCCCN | CS(=O)(=O)CC[CH]CCN + [H] | 4.262 |
| hydroxy | CS(=O)(=O)CCCCO | CS(=O)(=O)CC[CH]CO + [H] | 4.267 |
| H | CCCCS(C)(=O)=O | C[CH]CCS(C)(=O)=O + [H] | 4.304 |
| ethyl | CCCCCCS(C)(=O)=O | CCC[CH]CCS(C)(=O)=O + [H] | 4.305 |
| cyclopropyl | CS(=O)(=O)CCCCC1CC1 | CS(=O)(=O)CC[CH]CC1CC1 + [H] | 4.311 |
| methoxy | COCCCCS(C)(=O)=O | COC[CH]CCS(C)(=O)=O + [H] | 4.320 |

**Deprotonation enthalpy**

| substituent | molecule | product | deprotonation enthalpy (eV) |
| --- | --- | --- | --- |
| carboxymethyl | O=C(O)CN(CCO)C(=O)O | O=C(O)CN(CCO)C(=O)[O-] | 13.865 |
| carbamoyl | NC(=O)N(CCO)C(=O)O | NC(=O)N(CCO)C(=O)[O-] | 13.980 |
| fluoro | O=C(O)N(F)CCO | O=C([O-])N(F)CCO | 14.004 |
| ethynyl | C#CN(CCO)C(=O)O | C#CN(CCO)C(=O)[O-] | 14.137 |
| cyclopropyl | O=C(O)N(CCO)C1CC1 | O=C([O-])N(CCO)C1CC1 | 14.534 |
| ethyl | CCN(CCO)C(=O)O | CCN(CCO)C(=O)[O-] | 14.575 |
| H | O=C(O)NCCO | O=C([O-])NCCO | 14.597 |

**Proton affinity**

| substituent | molecule | product | proton affinity (eV) |
| --- | --- | --- | --- |
| ethynyl | C#CCC(N)CF | C#CCC([NH3+])CF | 9.429 |
| formyl | NC(CF)CC=O | [NH3+]C(CF)CC=O | 9.536 |
| tert-butyl | CC(C)(C)CC(N)CF | CC(C)(C)CC([NH3+])CF | 9.568 |
| acetoxy | CC(=O)OCC(N)CF | CC(=O)OCC([NH3+])CF | 9.673 |
| benzyl | NC(CF)CCc1ccccc1 | [NH3+]C(CF)CCc1ccccc1 | 9.703 |
| methoxycarbonyl | COC(=O)CC(N)CF | COC(=O)CC([NH3+])CF | 9.713 |
| dimethylamino | CN(C)CC(N)CF | CN(C)CC([NH3+])CF | 9.845 |
| acetamido | CC(=O)NCC(N)CF | CC(=O)NCC([NH3+])CF | 9.959 |